Bonds broken and formed (calculated, isolated molecules, 298.15 K, bond dissociation enthalpies in kcal/mol, ±0.6 kcal/mol)

O=C(C=CF)OCOC(F)(F)F + [H][H] (hydrogen) → O=CC=CF + OCOC(F)(F)F
Broken: C-O in O=C(C=CF)OCOC(F)(F)F 95.9, H-H in [H][H] (hydrogen) 104.1
Formed: C-H in O=CC=CF 89.9, O-H in OCOC(F)(F)F 106.3
ΔH = 200.0 - 196.2 = 3.8 kcal/mol

Nc1cccc(C(=O)NCc2ccccc2)c1 + ClCl (chlorine) → Cl (hydrogen chloride) + Nc1cccc(C(=O)NC(Cl)c2ccccc2)c1
Broken: H-C in Nc1cccc(C(=O)NCc2ccccc2)c1 81.8, Cl-Cl in ClCl (chlorine) 57.8
Formed: H-Cl in Cl (hydrogen chloride) 103.0, C-Cl in Nc1cccc(C(=O)NC(Cl)c2ccccc2)c1 66.1
ΔH = 139.6 - 169.1 = -29.5 kcal/mol